Bonds broken and formed (computed, gas phase, 298.15 K, bond dissociation enthalpies in kJ/mol, machine-learned potential, ±3 kJ/mol)

c1nn[nH]c1CC1NCCc2cnnnc21 + ClCl → Cl + ClC(c1cnn[nH]1)C1NCCc2cnnnc21
Broken: H-C in c1nn[nH]c1CC1NCCc2cnnnc21 375.6, Cl-Cl in ClCl 242.0
Formed: H-Cl in Cl 431.1, C-Cl in ClC(c1cnn[nH]1)C1NCCc2cnnnc21 306.4
ΔH = 617.6 - 737.5 = -119.9 kJ/mol